**Calculated electron affinities of radicals (isolated molecules, 298.15 K, ±0.6 kcal/mol)**

radical: anion, electron affinity (kcal/mol)
[CH2]C(=O)NC1CC(=O)N(NC(C)=O)C1: [CH2-]C(=O)NC1CC(=O)N(NC(C)=O)C1, 44.8
[CH2]C(=O)NC1CC(=O)N(S)C1: [CH2-]C(=O)NC1CC(=O)N(S)C1, 46.6
[CH2]C(=O)NC1CC(=O)N(c2ccccc2)C1: [CH2-]C(=O)NC1CC(=O)N(c2ccccc2)C1, 47.2
CC(=O)NN1C[C](C(N)=O)CC1=O: CC(=O)NN1C[C-](C(N)=O)CC1=O, 47.6
[CH2]C(=O)NN1CC(C(C)(C)C)CC1=O: [CH2-]C(=O)NN1CC(C(C)(C)C)CC1=O, 47.8
CC(=O)NN1CC(C(C)(C)C)[CH]C1=O: CC(=O)NN1CC(C(C)(C)C)[CH-]C1=O, 48.6
[CH2]C(=O)NN1CC(C(C)=O)CC1=O: [CH2-]C(=O)NN1CC(C(C)=O)CC1=O, 49.6
[CH2]C(=O)NN1CC(C(F)(F)F)CC1=O: [CH2-]C(=O)NN1CC(C(F)(F)F)CC1=O, 51.2
CC(=O)NN1C[C](C(C)=O)CC1=O: CC(=O)NN1C[C-](C(C)=O)CC1=O, 51.7
[CH2]C(=O)NC1CC(=O)N([N+](=O)[O-])C1: [CH2-]C(=O)NC1CC(=O)N([N+](=O)[O-])C1, 52.0
CC(=O)NC1CC(=O)N([S])C1: CC(=O)NC1CC(=O)N([S-])C1, 53.9
CC(=O)NC1[CH]C(=O)N(S)C1: CC(=O)NC1[CH-]C(=O)N(S)C1, 54.3
CC(=O)NC1[CH]C(=O)N(c2ccccc2)C1: CC(=O)NC1[CH-]C(=O)N(c2ccccc2)C1, 54.5
CC(=O)NN1CC(C(N)=O)[CH]C1=O: CC(=O)NN1CC(C(N)=O)[CH-]C1=O, 55.3
CC(=O)NN1CC(C(C)=O)[CH]C1=O: CC(=O)NN1CC(C(C)=O)[CH-]C1=O, 55.4
[CH2]C(=O)C1CC(=O)N(NC(C)=O)C1: [CH2-]C(=O)C1CC(=O)N(NC(C)=O)C1, 56.0
CC(=O)NC1[CH]C(=O)N(NC(C)=O)C1: CC(=O)NC1[CH-]C(=O)N(NC(C)=O)C1, 57.8
[CH2]C(=O)NN1CC(NC(C)=O)CC1=O: [CH2-]C(=O)NN1CC(NC(C)=O)CC1=O, 58.5
CC(=O)NN1CC(C(F)(F)F)[CH]C1=O: CC(=O)NN1CC(C(F)(F)F)[CH-]C1=O, 58.5
[CH2]C(=O)NN1CC(C(N)=O)CC1=O: [CH2-]C(=O)NN1CC(C(N)=O)CC1=O, 59.8
CC(=O)[N]N1CC(C(C)(C)C)CC1=O: CC(=O)[N-]N1CC(C(C)(C)C)CC1=O, 60.6
CC(=O)[N]N1CC(C(F)(F)F)CC1=O: CC(=O)[N-]N1CC(C(F)(F)F)CC1=O, 66.2
CC(=O)NC1[CH]C(=O)N([N+](=O)[O-])C1: CC(=O)NC1[CH-]C(=O)N([N+](=O)[O-])C1, 68.8
CC(=O)[N]N1CC(C(C)=O)CC1=O: CC(=O)[N-]N1CC(C(C)=O)CC1=O, 69.4
CC(=O)[N]N1CC(NC(C)=O)CC1=O: CC(=O)[N-]N1CC(NC(C)=O)CC1=O, 73.2
CC(=O)[N]C1CC(=O)N(S)C1: CC(=O)[N-]C1CC(=O)N(S)C1, 75.3
CC(=O)[N]C1CC(=O)N(c2ccccc2)C1: CC(=O)[N-]C1CC(=O)N(c2ccccc2)C1, 75.7
CC(=O)[N]N1CC(C(N)=O)CC1=O: CC(=O)[N-]N1CC(C(N)=O)CC1=O, 75.7
CC(=O)[N]C1CC(=O)N(NC(C)=O)C1: CC(=O)[N-]C1CC(=O)N(NC(C)=O)C1, 78.0
CC(=O)[N]C1CC(=O)N([N+](=O)[O-])C1: CC(=O)[N-]C1CC(=O)N([N+](=O)[O-])C1, 82.1
CC(=O)NN1CC(C([NH])=O)CC1=O: CC(=O)NN1CC(C([NH-])=O)CC1=O, 82.2